# Calculated acidities of COCCC(CC#N)OC(C)=O (gas phase, 298.15 K, machine-learned potential, ±0.02 eV)

ion formed	atom	deprotonation enthalpy (eV)
[CH2-]C(=O)OC(CC#N)CCOC	C	15.668